Computed bonds broken and formed (isolated molecules, 298.15 K, bond dissociation enthalpies in kJ/mol, ±2 kJ/mol)

C#CC(N)C(=O)NCC(C)(C)C + water (O) -> CC(C)(C)CNO + C#CC(N)C=O
Broken: N-C in C#CC(N)C(=O)NCC(C)(C)C 416, O-H in water (O) 496
Formed: N-O in CC(C)(C)CNO 256, C-H in C#CC(N)C=O 378
ΔH = 912 - 634 = 278 kJ/mol

C#CC(N)C(=O)NCC(C)C + hydrogen chloride (Cl) -> chloromethane (CCl) + C#CC(N)C(=O)NCCC
Broken: C-C in C#CC(N)C(=O)NCC(C)C 378, Cl-H in hydrogen chloride (Cl) 431
Formed: C-Cl in chloromethane (CCl) 350, C-H in C#CC(N)C(=O)NCCC 419
ΔH = 809 - 769 = 40 kJ/mol